## Enthalpies of isomers, computed (gas phase, 298.15 K, machine-learned potential, ±0.8 kJ/mol)

### C6H9ClO3S

| isomer | relative enthalpy (kJ/mol) |
| --- | --- |
| C[S@@](=O)[C@H]1C(=O)OC[C@@H]1CCl | 0.0 |
| C[S@@](=O)[C@@H]1C(=O)OC[C@H]1CCl | 3.1 |
| C[S@@](=O)[C@@H]1C(=O)OC[C@@H]1CCl | 7.8 |
| C[S@@](=O)[C@H]1C(=O)OC[C@H]1CCl | 10.2 |

### C9H8

| isomer | relative enthalpy (kJ/mol) |
| --- | --- |
| C#C[C@@H]1[C@H]2C=CC=C[C@@H]12 | 0.0 |
| C#C[C@H]1[C@H]2C=CC=C[C@@H]12 | 3.5 |

### C7H13NO2

| isomer | relative enthalpy (kJ/mol) |
| --- | --- |
| CCC/C=N/COC(C)=O | 0.0 |
| CCC/C=N\COC(C)=O | 14.9 |

### C4H6BrNO

| isomer | relative enthalpy (kJ/mol) |
| --- | --- |
| BrC/N=C/[C@@H]1CO1 | 0.0 |
| BrC/N=C\[C@@H]1CO1 | 11.5 |

### C15H20O3

| isomer | relative enthalpy (kJ/mol) |
| --- | --- |
| COc1ccccc1C(=O)[C@@H]1CCC[C@H](C)CO1 | 0.0 |
| COc1ccccc1C(=O)[C@@H]1CCC[C@@H](C)CO1 | 3.4 |

### C4H3F5O

| isomer | relative enthalpy (kJ/mol) |
| --- | --- |
| FC(F)/C=C/OC(F)(F)F | 0.0 |
| FC(F)/C=C\OC(F)(F)F | 1.9 |